## Computed tautomers (isolated molecules, 298.15 K, machine-learned potential, ±3 kJ/mol)

tautomer A                      tautomer B                      ΔH (A to B) (kJ/mol)  ΔG (A to B) (kJ/mol)  B at equilibrium (%)
C=C(O)c1c(COC)nc(OC(F)(F)F)n1C  COCc1nc(OC(F)(F)F)n(C)c1C(C)=O  -51                   -53                   >99